## Isomers, computed (gas phase, 298.15 K)

### C6H13NOS (±0.8 kJ/mol)

isomer: enthalpy above the lowest of these (kJ/mol)
CO[C@H]1CCC[C@@H](S)N1: 9.0
CO[C@H]1CCC[C@H](S)N1: 0.0

### C17H13Cl (±1.2 kJ/mol)

C#CC/C=C\c1cccc(-c2ccc(Cl)cc2)c1: 4.8
C#CC/C=C/c1cccc(-c2ccc(Cl)cc2)c1: 0.0

### C5H6ClF3 (±0.8 kJ/mol)

FC(F)(F)C/C=C\CCl: 6.0
FC(F)(F)C/C=C/CCl: 0.0

### C10H24N4O (±1 kJ/mol)

CC(C)[C@]1(CCO)CC[C@]1(N)NNCN: 9.8
CC(C)[C@]1(CCO)CC[C@@]1(N)NNCN: 0.0

### C13H23ClN2O2 (±1.2 kJ/mol)

CO[C@H]1CC[C@H](/C=C\[C@@H]2CNCO2)N[C@H](Cl)CC1: 20.9
CO[C@H]1CC[C@H](Cl)N[C@@H](/C=C/[C@@H]2CNCO2)CC1: 4.8
CO[C@H]1CC[C@H](/C=C/[C@@H]2CNCO2)N[C@H](Cl)CC1: 2.5
CO[C@H]1CC[C@H](Cl)N[C@@H](/C=C/[C@H]2CNCO2)CC1: 0.0

### C4H9O4P (±1.7 kJ/mol)

COP(=O)(/C=C\O)OC: 122.0
COC/C=C\P(=O)(O)O: 116.4
C=COP(=O)(OC)OC: 104.9
C[C@H](CC=O)P(=O)(O)O: 9.6
CC/C=C\OP(=O)(O)O: 0.0